# Computed electron affinities of radicals (gas phase, 298.15 K, ±2 kJ/mol)

radical          anion             electron affinity (kJ/mol)
C1CSC2NC[N]C2C1  C1CSC2NC[N-]C2C1  107.5
C1CSC2OC[N]C2C1  C1CSC2OC[N-]C2C1  130.5